Bonds broken and formed (calculated, isolated molecules, 298.15 K, bond dissociation enthalpies in kJ/mol, machine-learned potential, ±2 kJ/mol):

CC(C)c1cc[nH]c1C=NO + C → CC(C)C + ON=Cc1ccc[nH]1
Broken: C-C in CC(C)c1cc[nH]c1C=NO 449, C-H in C 438
Formed: C-C in CC(C)C 369, C-H in ON=Cc1ccc[nH]1 500
ΔH = 887 - 869 = 18 kJ/mol